Calculated enthalpies of isomers (gas phase, 298.15 K):

**C14H24N2 (±0.3 kcal/mol)**

isomer: ΔH relative to the lowest isomer listed (kcal/mol)
- C(=C\[C@@]12CCNC[C@H]1CCCN2)/C1CCC1: 0.0
- C(=C/[C@@]12CCNC[C@H]1CCCN2)/C1CCC1: 1.9
- C(=C/[C@@]12CCNC[C@@H]1CCCN2)/C1CCC1: 3.2
- C(=C\[C@@]12CCNC[C@@H]1CCCN2)/C1CCC1: 4.6

**C14H17NO (±0.3 kcal/mol)**

- C=C[C@@H](N/C=C\Oc1ccccc1)C(=C)C: 0.0
- C=C[C@@H](N/C=C/Oc1ccccc1)C(=C)C: 1.7

**C11H14O (±0.5 kcal/mol)**

- CC[C@@H](c1ccccc1)[C@@H]1CO1: 0.0
- C#CC[C@@H]1CC[C@@H](C2CC2)C1=O: 32.7

**C9H6FNS (±0.5 kcal/mol)**

- Fc1ccc2ccc(S)cc2n1: 0.0
- Fc1ncccc1-c1cccs1: 11.3
- Fc1ccc(-c2ccncc2)s1: 22.9
- N#CCC(=S)c1ccc(F)cc1: 27.1
- N#Cc1ccc(C(=S)CF)cc1: 29.1

**C4H7BO4 (±0.19 kcal/mol)**

- OB(O)[C@@H]1O[C@H]1[C@H]1CO1: 0.0
- OB(O)[C@@H]1O[C@H]1[C@@H]1CO1: 0.3
- OB(O)[C@@H]1O[C@@H]1[C@@H]1CO1: 0.8
- OB(O)[C@@H]1O[C@@H]1[C@H]1CO1: 1.1

**C11H14F3N3O2 (±0.3 kcal/mol)**

- CC(=O)/C=C/COc1c(C(C)C)nnn1C(F)(F)F: 0.0
- CC(=O)/C=C\COc1c(C(C)C)nnn1C(F)(F)F: 0.2

**C6H10O4S2 (±0.2 kcal/mol)**

- CS[C@@H]1C[C@@H](S(C)(=O)=O)OC1=O: 0.0
- CS[C@@H]1C[C@H](S(C)(=O)=O)OC1=O: 2.0

**C10H12N2O5 (±0.7 kcal/mol)**

- COC(=O)c1cc(O)c(NN)c(C(=O)OC)c1: 0.0
- CC(=O)NCC(O)(O)c1ccc([N+](=O)[O-])cc1: 35.6
- COC(=O)C[C@@](N)(O)c1ccc([N+](=O)[O-])cc1: 43.7